Conformers, computed (isolated molecules, atoms numbered as in the SMILES, hydrogens last, ±0.004 eV):

N[C@@H]1CCC[C@H]2c3ccccc3SC[C@H]12:

conformer: shape | ΔE (eV)
1: H16-N1-C2-C3 -54°; N1 on C2 axial; C7 on C6 equatorial; C14 on C15 equatorial | 0.000
2: H16-N1-C2-C3 172°; N1 on C2 axial; C7 on C6 equatorial; C14 on C15 equatorial | 0.027
3: H16-N1-C2-C3 -177°; N1 on C2 axial; C7 on C6 equatorial; C14 on C15 equatorial | 0.035
4: H16-N1-C2-C3 -162° | 0.193
5: H16-N1-C2-C3 64° | 0.223

OCCc1noc(/N=C/[C@@H]2CCCCO2)n1:

1: H17-O1-C2-C3 -55°; O1-C2-C3-C4 69°; C2-C3-C4-N5 135°; O6-C7-N8-C9 154°; N8-C9-C10-C11 -87°; C9 on C10 equatorial; hydrogen bond O1-H···N16 2.10 Å | 0.000
2: H17-O1-C2-C3 54°; O1-C2-C3-C4 -69°; C2-C3-C4-N5 -133°; O6-C7-N8-C9 -153°; N8-C9-C10-C11 -31°; C9 on C10 equatorial; hydrogen bond O1-H···N16 2.11 Å | 0.002
3: H17-O1-C2-C3 -67°; O1-C2-C3-C4 63°; C2-C3-C4-N5 -8°; O6-C7-N8-C9 25°; N8-C9-C10-C11 -39°; C9 on C10 equatorial; hydrogen bond O1-H···N5 2.18 Å | 0.080
4: H17-O1-C2-C3 170°; O1-C2-C3-C4 -63°; C2-C3-C4-N5 128°; O6-C7-N8-C9 -157°; N8-C9-C10-C11 -32°; C9 on C10 equatorial | 0.107
5: H17-O1-C2-C3 -70°; O1-C2-C3-C4 179°; C2-C3-C4-N5 115°; O6-C7-N8-C9 -155°; N8-C9-C10-C11 -29°; C9 on C10 equatorial | 0.115

CCOc1cc2ncoc2cc1C(F)(F)F:

1: C1-C2-O3-C4 180°; C2-O3-C4-C5 1°; C11-C12-C13-F14 119° | 0.000
2: C1-C2-O3-C4 -78°; C2-O3-C4-C5 -6°; C11-C12-C13-F14 120° | 0.056

CC(=O)Nc1ccc(C[C@@]2(C)C[C@@H]([N+](=O)[O-])[C@@H]2Br)cc1:

1: C1-C2-N4-C5 178°; C2-N4-C5-C6 4°; C7-C8-C9-C10 91°; C8-C9-C10-C11 -179°; C12-C13-N14-O15 68° | 0.000
2: C1-C2-N4-C5 -176°; C2-N4-C5-C6 -5°; C7-C8-C9-C10 94°; C8-C9-C10-C11 -62°; C12-C13-N14-O15 58° | 0.030
3: C1-C2-N4-C5 180°; C2-N4-C5-C6 0°; C7-C8-C9-C10 96°; C8-C9-C10-C11 -59°; C12-C13-N14-O15 -119° | 0.030
4: C1-C2-N4-C5 -176°; C2-N4-C5-C6 -3°; C7-C8-C9-C10 -92°; C8-C9-C10-C11 62°; C12-C13-N14-O15 -121° | 0.030
5: C1-C2-N4-C5 -179°; C2-N4-C5-C6 4°; C7-C8-C9-C10 -80°; C8-C9-C10-C11 -59°; C12-C13-N14-O15 -121° | 0.031

CC(=O)Nc1ccc(C[C@@]2(C)C[C@@H]([N+](=O)[O-])[C@H]2Br)cc1:

1: C1-C2-N4-C5 -178°; C2-N4-C5-C6 1°; C7-C8-C9-C10 -92°; C8-C9-C10-C11 -66°; C12-C13-N14-O15 14° | 0.000
2: C1-C2-N4-C5 -178°; C2-N4-C5-C6 -1°; C7-C8-C9-C10 97°; C8-C9-C10-C11 -61°; C12-C13-N14-O15 177° | 0.009
3: C1-C2-N4-C5 178°; C2-N4-C5-C6 3°; C7-C8-C9-C10 -100°; C8-C9-C10-C11 48°; C12-C13-N14-O15 176° | 0.018
4: C1-C2-N4-C5 176°; C2-N4-C5-C6 -173°; C7-C8-C9-C10 100°; C8-C9-C10-C11 -59°; C12-C13-N14-O15 176° | 0.021
5: C1-C2-N4-C5 -178°; C2-N4-C5-C6 -1°; C7-C8-C9-C10 76°; C8-C9-C10-C11 47°; C12-C13-N14-O15 -5° | 0.033

CC(=O)OC1=C[C@@H]1C(=O)O:

1: C1-C2-O4-C5 177°; C2-O4-C5-C6 -2°; C6-C7-C8-O9 -31°; C7-C8-O10-H16 180° | 0.000
2: C1-C2-O4-C5 176°; C2-O4-C5-C6 130°; C6-C7-C8-O9 119°; C7-C8-O10-H16 -17°; hydrogen bond O10-H···O3 1.87 Å | 0.132
3: C1-C2-O4-C5 180°; C2-O4-C5-C6 178°; C6-C7-C8-O9 37°; C7-C8-O10-H16 13°; hydrogen bond O10-H···O3 1.97 Å | 0.186
4: C1-C2-O4-C5 180°; C2-O4-C5-C6 2°; C6-C7-C8-O9 61°; C7-C8-O10-H16 -179° | 0.206